**Conformers of O=C(O)N1[C@H](C(F)F)N[C@H]2OCCC[C@]23CCC[C@H]13 (computed, gas phase, atoms numbered as in the SMILES, hydrogens last, ±0.4 kJ/mol)**

conformer: shape | relative energy (kJ/mol)
- 1: O1-C2-O3-H20 0°; O1-C2-N4-C5 5°; N4-C5-C6-F7 -61° | 0.0
- 2: O1-C2-O3-H20 1°; O1-C2-N4-C5 178°; N4-C5-C6-F7 -67°; N9 on C10 axial; C16 on C15 axial; C19 on C15 equatorial | 1.3
- 3: O1-C2-O3-H20 -1°; O1-C2-N4-C5 175°; N4-C5-C6-F7 176°; N9 on C10 axial; C16 on C15 axial; C19 on C15 equatorial | 2.4
- 4: O1-C2-O3-H20 1°; O1-C2-N4-C5 -172°; N4-C5-C6-F7 -62° | 2.4
- 5: O1-C2-O3-H20 -1°; O1-C2-N4-C5 177°; N4-C5-C6-F7 53°; N9 on C10 axial; C16 on C15 axial; C19 on C15 equatorial | 10.1